Mushroom cut from silicon, H36Si32, heated, 1.5 ps at each temperature, calculated

temperature (K),bonds left from before heating,pieces,outcome
300,100%,1,holds its shape
700,100%,1,holds its shape
1100,100%,1,holds its shape
1600,100%,1,holds its shape
2200,100%,1,holds its shape


Octopus cut from copper, Cu64

Root-mean-square spreads of the atoms along three axes (Å): as cut 5.2 × 4.5 × 2.1, relaxed 3.1 × 2.6 × 1.9

Energy released: 55.8 eV, error not measured


Rocket cut from zinc sulfide, Zn11S11

Root-mean-square spreads of the atoms along three axes (Å): as cut 4.9 × 2.1 × 1.3, relaxed 2.9 × 1.8 × 1.4

Energy released: 19.2 eV, ±2%

As cut (Å):
Zn -2.67 -5.37 -2.70
Zn -2.67 0.01 2.70
Zn -2.69 -0.01 8.06
S -1.35 -4.04 -1.35
S -1.33 -1.33 1.34
S -1.33 -1.32 6.71
S -1.34 1.34 4.05
S -1.34 1.34 9.42
Zn 0.00 -2.69 -2.73
Zn 0.02 -2.67 2.72
Zn 0.01 -2.68 8.08
Zn 0.01 0.01 -0.01
Zn -0.01 0.02 5.37
Zn 0.01 -0.02 10.76
S 1.32 -1.35 -1.36
S 1.33 -1.31 4.02
S 1.37 -1.34 9.44
S 1.31 1.35 1.31
S 1.39 1.37 6.72
Zn 2.72 0.03 -2.72
S 4.03 -1.34 -4.02
Zn 5.41 -0.02 -5.42

Relaxed (Å):
Zn (1.77, -3.76, 1.34); Zn (0.03, 1.37, 1.67); Zn (-1.79, -1.01, 6.61); S (-0.05, -3.95, 2.56); S (-2.55, -0.80, 1.17); S (-2.02, -1.77, 4.62); S (-0.90, 2.02, 3.68); S (-1.05, -0.36, 8.51); Zn (-1.00, -2.52, 1.04); Zn (-1.94, 0.01, 3.19); Zn (0.28, -2.09, 3.90); Zn (-1.03, -0.18, -0.49); Zn (0.94, 0.83, 4.27); Zn (0.81, -0.60, 7.43); S (-0.16, -2.19, -1.06); S (1.28, -0.48, 2.43); S (1.79, -1.97, 5.77); S (-0.06, 1.88, -0.51); S (2.35, 0.12, 5.93); Zn (2.21, -1.74, -0.73); S (3.42, -3.42, 0.07); Zn (1.86, 0.59, -0.97)


Spiral cut from gold, Au42

Root-mean-square spreads of the atoms along three axes (Å): as cut 4.3 × 3.8 × 3.6, relaxed 3.0 × 2.5 × 2.1

Energy released: 40.2 eV, error not measured